Tautomers, computed (gas phase, 298.15 K, from a machine-learned potential, ±0.014 eV)

tautomer A	tautomer B	ΔH (A to B) (eV)	ΔG (A to B) (eV)	B at equilibrium (%)
OCC(=S)OCBr	O=CC(S)OCBr	0.179	0.167	<1
OCC(=S)OCBr	OC=C(S)OCBr	0.490	0.503	<1
OCCCC(=S)OCB(O)O	OCCC=C(S)OCB(O)O	0.666	0.637	<1